A distorted molecule, calculated positions (Å), relaxed positions (Å), forces (eV/Å, ±0.009) and work on the way back, half of force times distance (eV). Atoms in the order of the SMILES, hydrogens last

N#CC/C=C(\OC(F)(F)F)C1CC1

atom x y z x0 y0 z0 Fx Fy Fz work
N1 0.18 1.96 -3.87 0.16 1.96 -3.89 0.16 -0.21 0.27 0.00
C2 0.76 1.43 -3.02 0.75 1.44 -3.04 -1.06 1.18 -1.86 0.03
C3 1.45 0.82 -1.96 1.47 0.80 -1.94 0.56 -1.12 2.25 0.04
C4 0.69 1.00 -0.63 0.74 0.97 -0.64 1.59 -2.10 -1.83 0.08
C5 0.49 -0.02 0.20 0.50 -0.01 0.22 -0.76 0.53 1.94 0.02
O6 1.06 -1.30 -0.04 1.07 -1.26 -0.06 1.91 4.76 -0.53 0.11
C7 0.29 -2.30 -0.07 0.29 -2.36 -0.02 -1.22 -4.57 1.80 0.18
F8 -0.84 -2.17 -0.72 -0.85 -2.19 -0.69 -0.58 0.36 -0.33 -0.01
F9 0.97 -3.32 -0.58 0.97 -3.34 -0.59 -0.06 -0.21 -0.46 0.00
F10 -0.02 -2.73 1.21 -0.01 -2.74 1.21 -0.29 0.41 -0.78 0.00
C11 -0.22 0.14 1.53 -0.23 0.10 1.50 0.66 -1.48 -2.47 0.06
C12 -1.11 1.24 1.75 -1.14 1.27 1.76 -1.33 2.18 1.01 0.06
C13 -1.75 -0.08 1.54 -1.73 -0.10 1.54 0.54 -0.63 0.26 0.01
H14 2.46 1.24 -1.87 2.46 1.26 -1.89 -0.06 0.17 -0.05 0.00
H15 1.62 -0.25 -2.19 1.61 -0.26 -2.17 -0.22 0.35 0.20 0.00
H16 0.37 1.98 -0.39 0.41 1.97 -0.38 -0.42 0.88 0.40 -0.01
H17 0.33 -0.26 2.34 0.32 -0.28 2.35 0.42 -0.41 0.85 0.01
H18 -1.28 1.98 0.98 -1.28 1.99 0.98 0.18 0.03 0.08 0.00
H19 -1.16 1.66 2.78 -1.14 1.67 2.76 0.09 -0.24 -0.75 0.01
H20 -2.14 -0.62 2.38 -2.13 -0.63 2.39 -0.11 0.03 0.05 0.00
H21 -2.20 -0.29 0.58 -2.22 -0.28 0.60 -0.03 0.09 -0.08 0.00

Sum of the work: 0.59 eV. Energy above the relaxed shape: 0.60 eV